Computed conformers (isolated molecules, atoms numbered as in the SMILES, hydrogens last, machine-learned potential, ±0.1 kcal/mol)

**O=Cc1c[nH]cc1NO**

conformer: shape | ΔE (kcal/mol)
- 1: O1-C2-C3-C4 -174°; C6-C7-N8-O9 29°; C7-N8-O9-H15 -127°; hydrogen bond N8-H···O1 2.29 Å | 0.00
- 2: O1-C2-C3-C4 179°; C6-C7-N8-O9 -126°; C7-N8-O9-H15 -85°; hydrogen bond O9-H···O1 1.92 Å | 0.61
- 3: O1-C2-C3-C4 -4°; C6-C7-N8-O9 11°; C7-N8-O9-H15 -123° | 3.50
- 4: O1-C2-C3-C4 -3°; C6-C7-N8-O9 109°; C7-N8-O9-H15 128° | 4.00
- 5: O1-C2-C3-C4 3°; C6-C7-N8-O9 -117°; C7-N8-O9-H15 47° | 5.92

**CC(=O)NNC(=S)NCC(=O)O**

- 1: C1-C2-N4-N5 17°; C2-N4-N5-C6 -93°; N4-N5-C6-S7 165°; N5-C6-N8-C9 171°; C6-N8-C9-C10 -76° | 0.00
- 2: C1-C2-N4-N5 15°; C2-N4-N5-C6 -112°; N4-N5-C6-S7 -172°; N5-C6-N8-C9 180°; C6-N8-C9-C10 176° | 0.37
- 3: C1-C2-N4-N5 15°; C2-N4-N5-C6 -116°; N4-N5-C6-S7 -167°; N5-C6-N8-C9 -169°; C6-N8-C9-C10 82° | 1.33
- 4: C1-C2-N4-N5 -174°; C2-N4-N5-C6 143°; N4-N5-C6-S7 10°; N5-C6-N8-C9 -3°; C6-N8-C9-C10 -172° | 2.26

**O=C1O[C@H](Cl)C[C@H]1C1CC1**

- 1: C6-C7-C8-C9 -87° | 0.00
- 2: C6-C7-C8-C9 38° | 0.68
- 3: C6-C7-C8-C9 159° | 1.98
- 4: C6-C7-C8-C9 -163° | 2.51
- 5: C6-C7-C8-C9 -47° | 2.92

**O=C1O[C@H](Cl)C[C@@H]1C1CC1**

- 1: C6-C7-C8-C9 160° | 0.00
- 2: C6-C7-C8-C9 -166° | 0.59
- 3: C6-C7-C8-C9 157° | 1.37
- 4: C6-C7-C8-C9 -85° | 1.63
- 5: C6-C7-C8-C9 -39° | 1.86

**CC(C)(CO)c1nccnc1[Si](C)(C)C**

- 1: C1-C2-C4-O5 58°; C2-C4-O5-H24 71°; C1-C2-C6-N7 -121°; N10-C11-Si12-C13 -158°; hydrogen bond O5-H···N7 2.09 Å | 0.00
- 2: C1-C2-C4-O5 -171°; C2-C4-O5-H24 -32°; C1-C2-C6-N7 162°; N10-C11-Si12-C13 -105°; hydrogen bond O5-H···N7 2.09 Å | 3.18
- 3: C1-C2-C4-O5 -59°; C2-C4-O5-H24 -176°; C1-C2-C6-N7 -125°; N10-C11-Si12-C13 -37° | 3.24
- 4: C1-C2-C4-O5 -49°; C2-C4-O5-H24 -174°; C1-C2-C6-N7 127°; N10-C11-Si12-C13 -82° | 3.58
- 5: C1-C2-C4-O5 58°; C2-C4-O5-H24 81°; C1-C2-C6-N7 126°; N10-C11-Si12-C13 152° | 3.65

**COC[C@H](C=O)CN(C)C**

- 1: C1-O2-C3-C4 -179°; O2-C3-C4-C5 -61°; C3-C4-C5-O6 -120°; C3-C4-C7-N8 -53°; C4-C7-N8-C9 172° | 0.00
- 2: C1-O2-C3-C4 179°; O2-C3-C4-C5 -65°; C3-C4-C5-O6 124°; C3-C4-C7-N8 166°; C4-C7-N8-C9 63° | 0.23
- 3: C1-O2-C3-C4 176°; O2-C3-C4-C5 61°; C3-C4-C5-O6 119°; C3-C4-C7-N8 -56°; C4-C7-N8-C9 166° | 0.51
- 4: C1-O2-C3-C4 179°; O2-C3-C4-C5 -179°; C3-C4-C5-O6 13°; C3-C4-C7-N8 63°; C4-C7-N8-C9 138° | 0.87
- 5: C1-O2-C3-C4 -87°; O2-C3-C4-C5 -65°; C3-C4-C5-O6 -129°; C3-C4-C7-N8 -60°; C4-C7-N8-C9 -70° | 1.50